**Vibrations of C[C@@H]1COC[C@H]2CCC[C@]21C(=O)CC1CC1, C14H22O2, computed (gas phase, harmonic)**

Vibrational wavenumbers, cm⁻¹: 31, 52, 81, 97, 107, 135, 159, 179, 218, 236, 253, 283, 320, 342, 366, 374, 398, 422, 453, 513, 523, 593, 619, 692, 701, 768, 779, 796, 820, 852, 860, 873, 892, 907, 912, 942, 956, 969, 982, 997, 1006, 1025, 1045, 1049, 1060, 1078, 1085, 1088, 1100, 1138, 1143, 1165, 1179, 1184, 1203, 1204, 1229, 1236, 1255, 1260, 1264, 1275, 1289, 1319, 1325, 1328, 1335, 1343, 1350, 1364, 1384, 1389, 1414, 1428, 1432, 1462, 1476, 1494, 1498, 1499, 1507, 1512, 1516, 1520, 1523, 1757, 2968, 2991, 3015, 3019, 3041, 3048, 3051, 3063, 3074, 3090, 3094, 3098, 3104, 3109, 3114, 3122, 3128, 3140, 3145, 3192, 3227, 3240
Zero-point energy: 9.253 eV
Entropy at 298.15 K (vibrations below 60 cm^-1 counted as 60): 513.8 J/(mol K)
Rotational constants (GHz): 0.914, 0.386, 0.321